Distorted molecules, calculated positions (Å) and forces (eV/Å, ±0.009). Atoms in the order of the SMILES, hydrogens last

# FC[C@H]1C[C@H]2CCC[C@@H]1C2

Energy above the relaxed shape: 0.667 eV

F1: at (1.214, 0.161, 3.035); force (-1.750, -1.252, 9.201)
C2: at (1.438, 0.318, 1.841); force (1.417, 1.029, -7.156)
C3: at (0.649, -0.686, 1.042); force (0.074, 0.033, -0.737)
C4: at (-0.892, -0.540, 1.143); force (0.025, -0.013, 0.041)
C5: at (-1.411, -0.674, -0.305); force (0.009, 0.007, -0.002)
C6: at (-1.563, 0.693, -0.974); force (-0.020, -0.002, -0.023)
C7: at (-0.289, 1.526, -0.830); force (0.022, 0.021, -0.008)
C8: at (0.983, 0.715, -1.102); force (-0.015, -0.025, -0.002)
C9: at (0.946, -0.683, -0.471); force (-0.128, -0.079, 0.028)
C10: at (-0.277, -1.432, -1.002); force (0.029, -0.007, -0.033)
H11: at (1.168, 1.345, 1.601); force (0.076, 0.241, -0.670)
H12: at (2.511, 0.188, 1.692); force (0.273, 0.057, -0.652)
H13: at (0.929, -1.671, 1.423); force (0.022, -0.007, 0.031)
H14: at (-1.305, -1.320, 1.781); force (-0.015, -0.004, -0.011)
H15: at (-1.176, 0.415, 1.588); force (-0.018, 0.013, -0.001)
H16: at (-2.359, -1.211, -0.347); force (0.000, 0.001, 0.002)
H17: at (-1.796, 0.543, -2.032); force (0.007, -0.005, 0.019)
H18: at (-2.403, 1.237, -0.536); force (-0.004, 0.000, -0.007)
H19: at (-0.250, 1.929, 0.182); force (0.007, -0.003, 0.006)
H20: at (-0.324, 2.390, -1.495); force (-0.009, -0.007, -0.002)
H21: at (1.855, 1.273, -0.758); force (0.008, 0.007, 0.014)
H22: at (1.107, 0.584, -2.181); force (-0.006, -0.001, -0.003)
H23: at (1.882, -1.200, -0.686); force (0.020, -0.009, -0.011)
H24: at (-0.355, -1.402, -2.089); force (-0.023, -0.011, -0.023)
H25: at (-0.252, -2.477, -0.686); force (-0.002, 0.015, 0.000)

# O=C=C(CF)c1ccncc1

Energy above the relaxed shape: 0.649 eV

O1: at (-2.093, -2.582, 1.093); force (-0.100, -0.112, 0.017)
C2: at (-1.583, -1.549, 0.995); force (0.212, 0.178, -0.022)
C3: at (-0.987, -0.370, 0.896); force (0.333, -0.812, -0.089)
C4: at (-1.462, 0.717, 1.799); force (4.010, -4.501, 3.928)
F5: at (-2.155, 1.526, 1.193); force (-5.227, 6.062, -4.635)
C6: at (0.070, -0.165, -0.102); force (-0.071, 0.018, 0.037)
C7: at (0.508, 1.122, -0.416); force (-0.022, -0.023, 0.000)
C8: at (1.518, 1.278, -1.356); force (0.044, 0.029, -0.027)
N9: at (2.109, 0.271, -2.001); force (-0.012, 0.001, 0.016)
C10: at (1.678, -0.959, -1.698); force (0.009, 0.016, -0.023)
C11: at (0.683, -1.226, -0.772); force (-0.006, -0.015, -0.006)
H12: at (-2.062, 0.321, 2.616); force (0.298, -0.469, 0.408)
H13: at (-0.614, 1.266, 2.204); force (0.497, -0.370, 0.392)
H14: at (0.058, 1.993, 0.039); force (0.033, -0.001, -0.003)
H15: at (1.866, 2.272, -1.609); force (-0.004, -0.016, 0.004)
H16: at (2.159, -1.774, -2.223); force (0.002, 0.006, 0.005)
H17: at (0.400, -2.252, -0.574); force (0.005, 0.009, 0.002)